Geometry and vibrations of NC[C@@H](Cl)CF, C3H7ClFN, computed (gas phase, Å, at the energy minimum)

13
NC[C@@H](Cl)CF
H 2.3784 0.7034 0.2292
H 1.3075 0.3613 -1.1648
N -1.0698 -0.6639 -1.0797
C 1.3593 0.7410 -0.1482
F 0.9478 2.0674 -0.1539
Cl 1.0793 -1.6944 0.8915
H -1.3457 0.9612 0.1817
H -1.9813 -0.5162 -1.4874
H -0.9203 -1.6625 -1.0274
C 0.4226 -0.0306 0.7549
H 0.4491 0.3875 1.7584
H -1.6210 -0.5810 0.9974
C -1.0060 -0.0730 0.2483

Vibrational wavenumbers, cm⁻¹: 97, 164, 221, 233, 277, 323, 409, 588, 736, 848, 895, 956, 1032, 1057, 1130, 1142, 1195, 1260, 1267, 1335, 1382, 1423, 1438, 1504, 1511, 1657, 3011, 3088, 3089, 3110, 3159, 3520, 3608
Zero-point energy: 279.1 kJ/mol
Entropy at 298.15 K (vibrations below 60 cm^-1 counted as 60): 347.5 J/(mol K)
Rotational constants (GHz): 3.366, 2.167, 1.520